Calculated enthalpies of homolysis (gas phase, 298.15 K, some bonds left out, machine-learned potential, ±0.4 kcal/mol)

CCCC([SiH3])Br:

bond: radicals formed | enthalpy of homolysis (kcal/mol)
- C-Br: CCC[CH][SiH3] + [Br] (bromine atom) | 68.0
- C-Si: CCC[CH]Br + [SiH3] | 83.1
- C-C: [CH2]CC + [SiH3][CH]Br | 85.0
- C-C: [CH2]C (ethyl radical) + [CH2]C([SiH3])Br | 86.0
- C-C: [CH3] (methyl radical) + [CH2]CC([SiH3])Br | 90.1
- Si-H: CCCC([SiH2])Br + [H] (hydrogen atom) | 91.9
- C-H: CCC[C]([SiH3])Br + [H] (hydrogen atom) | 93.2
- C-H: CC[CH]C([SiH3])Br + [H] (hydrogen atom) | 95.6
- C-H: C[CH]CC([SiH3])Br + [H] (hydrogen atom) | 99.0
- C-H: [CH2]CCC([SiH3])Br + [H] (hydrogen atom) | 101.6

CN(C)C(Br)CO:

- C-Br: CN(C)[CH]CO + [Br] (bromine atom) | 69.8
- C-N: [CH3] (methyl radical) + C[N]C(Br)CO | 82.8
- C-C: CN(C)[CH]Br + [CH2]O | 86.9
- C-N: C[N]C + OC[CH]Br | 86.9
- C-H: [CH2]N(C)C(Br)CO + [H] (hydrogen atom) | 94.8
- C-H: CN(C)[C](Br)CO + [H] (hydrogen atom) | 97.1
- O-H: CN(C)C(Br)C[O] + [H] (hydrogen atom) | 107.4

COC(=O)C(C)Br:

- C-Br: C[CH]C(=O)OC + [Br] (bromine atom) | 61.4
- C-C: COC(=O)[CH]Br + [CH3] (methyl radical) | 84.6
- C-O: [CH3] (methyl radical) + CC(Br)C([O])=O | 88.7
- C-C: CO[C]=O + C[CH]Br | 89.2
- C-H: COC(=O)[C](C)Br + [H] (hydrogen atom) | 90.9
- C-O: C[O] (methoxy radical) + CC(Br)[C]=O | 99.3
- C-H: [CH2]C(Br)C(=O)OC + [H] (hydrogen atom) | 99.7
- C-H: [CH2]OC(=O)C(C)Br + [H] (hydrogen atom) | 99.7

COCC(C)Br:

- C-Br: C[CH]COC + [Br] (bromine atom) | 71.9
- C-O: C[O] (methoxy radical) + [CH2]C(C)Br | 83.6
- C-O: [CH3] (methyl radical) + CC(Br)C[O] | 83.6
- C-C: [CH2]OC + C[CH]Br | 86.0
- C-C: COC[CH]Br + [CH3] (methyl radical) | 91.1
- C-H: CO[CH]C(C)Br + [H] (hydrogen atom) | 91.6
- C-H: [CH2]OCC(C)Br + [H] (hydrogen atom) | 96.5
- C-H: COC[C](C)Br + [H] (hydrogen atom) | 97.9
- C-H: [CH2]C(Br)COC + [H] (hydrogen atom) | 100.4

COCCC(Cl)Br:

- C-Br: COCC[CH]Cl + [Br] (bromine atom) | 66.2
- C-Cl: COCC[CH]Br + [Cl] (chlorine atom) | 81.0
- C-O: [CH3] (methyl radical) + [O]CCC(Cl)Br | 84.8
- C-O: C[O] (methoxy radical) + [CH2]CC(Cl)Br | 86.9
- C-C: [CH2]OC + [CH2]C(Cl)Br | 87.0
- C-C: [CH2]COC + Cl[CH]Br | 90.0
- C-H: CO[CH]CC(Cl)Br + [H] (hydrogen atom) | 95.0
- C-H: COCC[C](Cl)Br + [H] (hydrogen atom) | 96.7
- C-H: [CH2]OCCC(Cl)Br + [H] (hydrogen atom) | 96.8
- C-H: COC[CH]C(Cl)Br + [H] (hydrogen atom) | 99.5

COCCC(S)Br:

- C-Br: COCC[CH]S + [Br] (bromine atom) | 64.5
- C-S: COCC[CH]Br + [SH] (sulfanyl radical) | 72.6
- C-O: [CH3] (methyl radical) + [O]CCC(S)Br | 84.5
- C-C: [CH2]COC + S[CH]Br | 86.0
- C-C: [CH2]OC + [CH2]C(S)Br | 86.3
- C-O: C[O] (methoxy radical) + [CH2]CC(S)Br | 87.3
- S-H: COCCC([S])Br + [H] (hydrogen atom) | 87.6
- C-H: COCC[C](S)Br + [H] (hydrogen atom) | 93.9
- C-H: CO[CH]CC(S)Br + [H] (hydrogen atom) | 95.3
- C-H: [CH2]OCCC(S)Br + [H] (hydrogen atom) | 96.9
- C-H: COC[CH]C(S)Br + [H] (hydrogen atom) | 98.1

COCCCBr:

- C-Br: [CH2]CCOC + [Br] (bromine atom) | 72.2
- C-O: [CH3] (methyl radical) + [O]CCCBr | 84.1
- C-C: [CH2]OC + [CH2]CBr | 85.4
- C-O: C[O] (methoxy radical) + [CH2]CCBr | 86.9
- C-C: [CH2]COC + [CH2]Br | 91.4
- C-H: CO[CH]CCBr + [H] (hydrogen atom) | 95.5
- C-H: [CH2]OCCCBr + [H] (hydrogen atom) | 96.6
- C-H: COC[CH]CBr + [H] (hydrogen atom) | 97.5
- C-H: COCC[CH]Br + [H] (hydrogen atom) | 99.5

CP(C)C(Br)CF:

- C-Br: CP(C)[CH]CF + [Br] (bromine atom) | 66.0
- C-P: C[P]C + FC[CH]Br | 72.4
- C-P: [CH3] (methyl radical) + C[P]C(Br)CF | 74.8
- C-C: CP(C)[CH]Br + [CH2]F | 86.0
- C-H: CP(C)[C](Br)CF + [H] (hydrogen atom) | 94.6
- C-H: CP(C)C(Br)[CH]F + [H] (hydrogen atom) | 96.4
- C-H: [CH2]P(C)C(Br)CF + [H] (hydrogen atom) | 98.8
- C-F: [CH2]C(Br)P(C)C + [F] (fluorine atom) | 109.1